Deprotonation enthalpies (calculated, gas phase, 298.15 K, ±0.6 kcal/mol):

CC(=O)Oc1ccccc1C

{"ion_formed": "[CH2-]C(=O)Oc1ccccc1C", "atom": "C", "deprotonation_enthalpy_kcal_per_mol": 363.7}

CC(=O)Oc1ccccc1C#N

{"ion_formed": "[CH2-]C(=O)Oc1ccccc1C#N", "atom": "C", "deprotonation_enthalpy_kcal_per_mol": 358.6}

CC(=O)Oc1ccccc1C(=O)O

{"ion_formed": "CC(=O)Oc1ccccc1C(=O)[O-]", "atom": "O", "deprotonation_enthalpy_kcal_per_mol": 335.0}
{"ion_formed": "[CH2-]C(=O)Oc1ccccc1C(=O)O", "atom": "C", "deprotonation_enthalpy_kcal_per_mol": 345.7}

CC(=O)Oc1ccccc1C(C)=O

{"ion_formed": "[CH2-]C(=O)Oc1ccccc1C(C)=O", "atom": "C", "deprotonation_enthalpy_kcal_per_mol": 355.0}
{"ion_formed": "[CH2-]C(=O)c1ccccc1OC(C)=O", "atom": "C", "deprotonation_enthalpy_kcal_per_mol": 357.5}

CC(=O)Oc1ccccc1C(C)C

{"ion_formed": "[CH2-]C(=O)Oc1ccccc1C(C)C", "atom": "C", "deprotonation_enthalpy_kcal_per_mol": 362.1}

CC(=O)Oc1ccccc1C(N)=O

{"ion_formed": "CC(=O)Oc1ccccc1C([NH-])=O", "atom": "N", "deprotonation_enthalpy_kcal_per_mol": 350.4}
{"ion_formed": "[CH2-]C(=O)Oc1ccccc1C(N)=O", "atom": "C", "deprotonation_enthalpy_kcal_per_mol": 350.5}

CC(=O)Oc1ccccc1C=O

{"ion_formed": "[CH2-]C(=O)Oc1ccccc1C=O", "atom": "C", "deprotonation_enthalpy_kcal_per_mol": 354.7}

CC(=O)Oc1ccccc1CN

{"ion_formed": "[CH2-]C(=O)Oc1ccccc1CN", "atom": "C", "deprotonation_enthalpy_kcal_per_mol": 359.3}
{"ion_formed": "CC(=O)Oc1ccccc1C[NH-]", "atom": "N", "deprotonation_enthalpy_kcal_per_mol": 382.6}